**Conformers (computed, gas phase, atoms numbered as in the SMILES, hydrogens last, ±0.1 kcal/mol)**

**O=C(/C=C/C1CC1)OCCc1ccccc1**

conformer: shape, energy above the lowest (kcal/mol)
- 1: O1-C2-C3-C4 -168°; C3-C4-C5-C6 146°; O1-C2-O8-C9 8°; C2-O8-C9-C10 78°; O8-C9-C10-C11 55°, 0.00
- 2: O1-C2-C3-C4 1°; C3-C4-C5-C6 147°; O1-C2-O8-C9 -2°; C2-O8-C9-C10 -173°; O8-C9-C10-C11 64°, 0.21
- 3: O1-C2-C3-C4 0°; C3-C4-C5-C6 -35°; O1-C2-O8-C9 2°; C2-O8-C9-C10 82°; O8-C9-C10-C11 178°, 1.28
- 4: O1-C2-C3-C4 1°; C3-C4-C5-C6 1°; O1-C2-O8-C9 1°; C2-O8-C9-C10 82°; O8-C9-C10-C11 178°, 1.32
- 5: O1-C2-C3-C4 1°; C3-C4-C5-C6 28°; O1-C2-O8-C9 -3°; C2-O8-C9-C10 -75°; O8-C9-C10-C11 -52°, 1.59

**O=C(/C=C\C1CC1)OCCc1ccccc1**

- 1: O1-C2-C3-C4 -2°; C3-C4-C5-C6 -145°; O1-C2-O8-C9 1°; C2-O8-C9-C10 81°; O8-C9-C10-C11 178°, 0.00
- 2: O1-C2-C3-C4 -10°; C3-C4-C5-C6 146°; O1-C2-O8-C9 7°; C2-O8-C9-C10 101°; O8-C9-C10-C11 -62°, 0.52
- 3: O1-C2-C3-C4 0°; C3-C4-C5-C6 -146°; O1-C2-O8-C9 -1°; C2-O8-C9-C10 -177°; O8-C9-C10-C11 65°, 0.58
- 4: O1-C2-C3-C4 -2°; C3-C4-C5-C6 -146°; O1-C2-O8-C9 1°; C2-O8-C9-C10 175°; O8-C9-C10-C11 -65°, 0.61

**O=C(/C=C/C1CC1)OCc1cccs1**

- 1: O1-C2-C3-C4 -1°; C3-C4-C5-C6 146°; O1-C2-O8-C9 -2°; C2-O8-C9-C10 -84°; O8-C9-C10-C11 90°, 0.00
- 2: O1-C2-C3-C4 2°; C3-C4-C5-C6 147°; O1-C2-O8-C9 -3°; C2-O8-C9-C10 -82°; O8-C9-C10-C11 95°, 0.01
- 3: O1-C2-C3-C4 179°; C3-C4-C5-C6 -146°; O1-C2-O8-C9 -1°; C2-O8-C9-C10 -179°; O8-C9-C10-C11 -112°, 1.12
- 4: O1-C2-C3-C4 -176°; C3-C4-C5-C6 -70°; O1-C2-O8-C9 3°; C2-O8-C9-C10 83°; O8-C9-C10-C11 -92°, 2.26
- 5: O1-C2-C3-C4 -174°; C3-C4-C5-C6 -28°; O1-C2-O8-C9 5°; C2-O8-C9-C10 83°; O8-C9-C10-C11 -90°, 2.27